Enthalpies of isomers (computed, gas phase, 298.15 K)

C4H10N2 (±0.16 kcal/mol):

isomer: relative enthalpy (kcal/mol)
- CC(C)/C=N\N: 1.4
- CC(C)/C=N/N: 0.0

C8H14BrNOS (±0.2 kcal/mol):

- CS[C@@H]1CC[C@H](/C(Br)=N\O)CC1: 3.1
- CS[C@@H]1CC[C@@H](/C(Br)=N\O)CC1: 2.4
- CS[C@@H]1CC[C@@H](/C(Br)=N/O)CC1: 1.0
- CS[C@@H]1CC[C@H](/C(Br)=N/O)CC1: 0.0

C8H11N (±0.4 kcal/mol):

- C#CC1=CCC[C@H]1CN: 28.0
- C#CC[C@H]1CCC=C1N: 25.3
- CC(C)[C@H]1C=C(C#N)C1: 13.4
- CC/C=C(\C#N)C1CC1: 13.3
- NC1=C[C@H]2C=CC[C@@H]1C2: 0.0

C8H11NO3S (±0.2 kcal/mol):

- CS(=O)(=O)[C@H]1C[C@@H](C#N)CCC1=O: 3.3
- CS(=O)(=O)[C@H]1C[C@H](C#N)CCC1=O: 0.0

C13H12ClNO2 (±0.3 kcal/mol):

- O=C1NC(=O)[C@H](C2CC2)[C@@H]1c1ccc(Cl)cc1: 1.2
- O=C1NC(=O)[C@H](C2CC2)[C@H]1c1ccc(Cl)cc1: 0.0

C7H10O2 (±0.4 kcal/mol):

- COCCC#CC(C)=O: 35.6
- C=C(/C=C/OC)C(C)=O: 16.4
- C#CCCCC(=O)OC: 15.5
- C#CC[C@H](C)OC(C)=O: 10.1
- C#C[C@H](CCC)C(=O)O: 8.7
- CC(=O)/C=C(\O)C1CC1: 0.0

C8H14N2S (±0.5 kcal/mol):

- C#CCNC(=S)NC(C)(C)C: 41.5
- C1NC[C@H]2[C@H]3CCS[C@H]3[C@@H]2N1: 39.9
- CN(C)c1ccc(N(C)C)s1: 34.6
- CN(C)c1cscc1N(C)C: 31.6
- CC(C)(C)[C@H]1SCCN1C#N: 16.9
- CC(C)(C)CCc1nncs1: 15.6
- CSc1cc(C(C)(C)C)[nH]n1: 12.4
- CS[C@H]1CCNC[C@@]1(C)C#N: 11.8
- CC(C)c1nc(N(C)C)cs1: 9.8
- CC(C)(C)c1csc(CN)n1: 1.1
- CC(C)(C)c1nc(CN)cs1: 0.9
- CSc1c[nH]c(C(C)(C)C)n1: 0.0

C14H23NO2S (±0.3 kcal/mol):

- O=C(O)[C@H]1CCCCC[C@H]2C[C@@H]3NCS[C@@H]3C[C@H]21: 5.1
- O=C(O)[C@H]1CCCCC[C@H]2C[C@@H]3NCS[C@@H]3C[C@@H]21: 2.1
- O=C(O)[C@H]1CCCCC[C@H]2C[C@@H]3NCS[C@H]3C[C@H]21: 1.9
- O=C(O)[C@H]1CCCCC[C@@H]2C[C@H]3NCS[C@H]3C[C@H]21: 0.0